## Reaction enthalpies from bond strengths, computed (gas phase, 298.15 K, bond dissociation enthalpies in kJ/mol, machine-learned potential, ±2 kJ/mol)

CC(=O)C1CC(C(N)=O)CO1 + ammonia (N) -> methylamine (CN) + NC(=O)C1COC(C=O)C1
Broken: C-C in CC(=O)C1CC(C(N)=O)CO1 359.8, N-H in ammonia (N) 448.6
Formed: C-N in methylamine (CN) 352.4, C-H in NC(=O)C1COC(C=O)C1 374.5
ΔH = 808.4 - 726.9 = 81.5 kJ/mol

OCCC(Br)Cc1ccc(C(F)(F)F)cc1 + hydrogen sulfide (S) -> FC(F)(F)c1ccc(CC(Br)CS)cc1 + methanol (CO)
Broken: C-C in OCCC(Br)Cc1ccc(C(F)(F)F)cc1 359.0, S-H in hydrogen sulfide (S) 380.5
Formed: C-S in FC(F)(F)c1ccc(CC(Br)CS)cc1 308.8, C-H in methanol (CO) 401.6
ΔH = 739.5 - 710.4 = 29.1 kJ/mol